## Calculated geometry (isolated molecules, Å, at the energy minimum)

22
C6H13FN2
N -0.05 -0.50 -0.10
H 0.69 0.62 -1.73
H 2.55 -0.62 -0.76
H 2.98 -1.45 0.74
H -1.29 0.08 1.54
H 1.82 -2.20 -0.38
H 0.63 1.07 1.89
C 2.16 -1.26 0.05
F -2.82 1.29 0.26
N 1.06 -0.65 0.77
C -2.31 0.13 -0.33
H -1.90 1.40 -2.02
C 1.48 0.58 1.42
H 2.21 0.33 2.19
H -1.57 -1.55 0.90
H -1.51 -0.31 -2.27
C -1.50 0.51 -1.55
H 1.95 1.29 0.72
C -0.10 0.66 -0.98
C -1.31 -0.53 0.63
H -0.02 1.62 -0.44
H -3.18 -0.50 -0.55
SMILES: CN(C)N1CC[C@H](F)C1

20
C6H10F2N2
H 0.56 0.84 2.15
H 0.68 -1.20 -0.93
H -1.91 0.47 -1.30
F -1.03 -0.63 -2.69
N -0.35 -0.41 0.67
C -1.09 0.54 -2.01
C 0.25 0.84 -1.39
C 2.00 0.02 0.14
H -1.18 0.54 2.32
C -0.13 -1.65 1.40
H -0.17 -2.49 0.70
C 0.64 -0.25 -0.39
F -1.39 1.52 -2.91
N 3.03 0.24 0.61
H 0.21 1.82 -0.91
C -0.39 0.72 1.60
H -0.61 1.64 1.07
H 0.83 -1.67 1.92
H -0.92 -1.77 2.13
H 0.99 0.89 -2.19
SMILES: CN(C)[C@H](C#N)CC(F)F

20
C9H9NS
C -0.17 2.59 1.09
H -2.92 -2.27 -2.01
H -0.67 -2.68 -2.38
H 2.62 -0.88 -0.30
C -0.58 3.42 0.32
H 0.95 2.02 2.78
H -0.96 4.15 -0.35
C -0.70 -0.41 0.15
H -0.47 1.05 2.49
C 0.36 1.55 1.99
C 1.07 -1.84 -1.43
H 1.76 -2.40 -2.04
C 0.67 -0.26 0.35
C -1.18 -1.28 -0.82
C 1.56 -0.99 -0.46
C -0.30 -2.01 -1.62
H -1.41 0.16 0.74
S -2.93 -1.40 -0.99
N 1.19 0.56 1.35
H 2.11 0.90 1.14
SMILES: C#CCNc1cccc(S)c1

51
C18H28N4O
H 1.39 4.54 1.14
C 1.47 3.47 -0.73
C 1.16 2.44 1.55
H 2.23 2.29 1.74
H -2.15 -4.47 3.68
H 0.33 -1.96 3.49
C -0.41 -0.57 -1.52
H 2.39 1.03 -0.31
H -2.57 -1.76 2.71
H 1.31 -1.15 -0.42
H 1.21 4.33 -1.35
C -0.85 1.00 -3.54
C -0.41 -1.92 2.69
C 1.40 2.11 -2.84
H 2.47 1.89 -2.87
C 0.65 1.15 -3.79
N -0.40 -0.58 2.16
C 0.62 1.19 0.86
C -1.21 0.01 -2.47
H -0.15 3.86 0.62
N -2.49 -0.48 -2.38
N -0.11 -2.91 1.65
H -0.94 -2.06 -0.08
H -2.68 -3.99 2.08
C 0.93 2.19 -1.38
H 0.88 -2.90 1.46
H 2.56 3.41 -0.70
H -3.30 -1.95 -1.06
C 1.31 0.99 -0.50
C -1.79 -2.35 3.20
H 1.10 0.16 -3.79
H -1.30 1.98 -3.31
C -1.91 -3.84 2.83
H -1.34 0.66 -4.45
H -0.16 2.26 -1.39
N -1.23 -1.44 -0.83
H 0.14 -4.50 3.04
H -0.57 -4.97 1.49
C 0.93 3.67 0.68
H -1.24 -0.28 1.68
H 1.67 -0.50 -1.99
H 0.79 1.54 -4.80
C -2.46 -1.35 -1.40
C 1.02 -0.37 -1.12
H -0.45 1.34 0.67
H 1.29 3.12 -3.25
H -1.88 -2.17 4.27
C -0.54 -4.19 2.25
C 0.77 -0.03 1.74
H 0.68 2.57 2.53
O 1.86 -0.50 2.04
SMILES: O=C(N[C@H]1CCCN1)[C@H]1CCC[C@H]2CCCc3nc[nH]c3C[C@@H]21